Computed vibrations (gas phase, harmonic):

**NCC(O)(O)c1ccc([N+](=O)[O-])cc1, C8H10N2O4**

Vibrational wavenumbers, cm⁻¹: 33, 56, 61, 119, 158, 185, 257, 270, 288, 322, 327, 376, 383, 420, 490, 496, 506, 541, 559, 638, 673, 706, 709, 768, 778, 859, 866, 871, 881, 942, 976, 995, 1006, 1035, 1052, 1098, 1113, 1131, 1135, 1193, 1213, 1253, 1317, 1328, 1347, 1359, 1387, 1409, 1434, 1462, 1499, 1534, 1585, 1650, 1652, 1655, 3036, 3113, 3209, 3220, 3235, 3236, 3528, 3619, 3657, 3818
Zero-point energy: 117.3 kcal/mol
Entropy at 298.15 K (vibrations below 60 cm^-1 counted as 60): 467.9 J/(mol K)
Rotational constants (GHz): 2.045, 0.316, 0.297

**N#CN(O)c1nnn[nH]1, C2H2N6O**

Vibrational wavenumbers, cm⁻¹: 59, 116, 154, 232, 284, 368, 442, 509, 543, 550, 654, 717, 734, 983, 1000, 1047, 1076, 1132, 1193, 1273, 1389, 1452, 1494, 1611, 2285, 3643, 3782
Zero-point energy: 41.1 kcal/mol
Entropy at 298.15 K (vibrations below 60 cm^-1 counted as 60): 367.0 J/(mol K)
Rotational constants (GHz): 3.630, 1.354, 0.999

**C#Cc1nccc(C=C)n1, C8H6N2**

Vibrational wavenumbers, cm⁻¹: 88, 124, 126, 200, 232, 327, 440, 445, 516, 539, 568, 594, 657, 666, 741, 745, 812, 872, 923, 976, 1003, 1006, 1013, 1082, 1118, 1216, 1242, 1299, 1329, 1410, 1445, 1470, 1587, 1614, 1684, 2180, 3160, 3177, 3180, 3210, 3261, 3464
Zero-point energy: 74.0 kcal/mol
Entropy at 298.15 K (vibrations below 60 cm^-1 counted as 60): 382.0 J/(mol K)
Rotational constants (GHz): 2.287, 1.087, 0.737